# Tautomeric equilibria (calculated, isolated molecules, 298.15 K, machine-learned potential, ±0.5 kcal/mol)

tautomer A,tautomer B,ΔH (A to B) (kcal/mol),ΔG (A to B) (kcal/mol),B at equilibrium (%)
C=C(O)OCOC(O)=NCF,CC(=O)OCOC(=O)NCF,-44.1,-45.8,>99
CC(=O)OCOC(O)=NCF,CC(=O)OCOC(=O)NCF,-20.2,-20.4,>99
C=C(O)OCOC(=O)NCF,CC(=O)OCOC(=O)NCF,-24.7,-26.1,>99
OCCN=C(O)NCC1CC1,O=C(NCCO)NCC1CC1,-13.8,-14.3,>99
OCCNC(O)=NCC1CC1,O=C(NCCO)NCC1CC1,-15.4,-15.5,>99
O=C(O)CC=C(O)OO[N+](=O)[O-],O=C(O)CCC(=O)OO[N+](=O)[O-],-23.9,-23.5,>99
O=C(CC=C(O)O)OO[N+](=O)[O-],O=C(O)CCC(=O)OO[N+](=O)[O-],-23.3,-23.7,>99
OC=COC(O)=NCC1CC1,O=CCOC(=O)NCC1CC1,-26.1,-26.4,>99
O=CCOC(O)=NCC1CC1,O=CCOC(=O)NCC1CC1,-19.9,-19.7,>99
O=C(NCC1CC1)OC=CO,O=CCOC(=O)NCC1CC1,-6.8,-6.4,>99
CNC(=CC(C)=O)c1ccco1,CN=C(CC(C)=O)c1ccco1,6.3,5.8,<1
C=C(O)CC(=NC)c1ccco1,CN=C(CC(C)=O)c1ccco1,-10.3,-11.9,>99
C=C(O)C=C(NC)c1ccco1,CN=C(CC(C)=O)c1ccco1,-10.2,-11.9,>99
CN=C(C=C(C)O)c1ccco1,CN=C(CC(C)=O)c1ccco1,2.1,0.3,37
CN=c1nns[nH]1,CNc1nnsn1,-27.8,-27.7,>99